# Calculated electron affinities of radicals (gas phase, 298.15 K, ±0.6 kcal/mol)

radical	anion	electron affinity (kcal/mol)
CC(=O)OCNC(=O)O[CH]C#N	CC(=O)OCNC(=O)O[CH-]C#N	42.1
CC(=O)OCNC(=O)O[CH]C(=O)O	CC(=O)OCNC(=O)O[CH-]C(=O)O	47.5
[CH2]C(=O)OCNC(=O)OCC1CC1	[CH2-]C(=O)OCNC(=O)OCC1CC1	49.1
[CH2]C(=O)OCNC(=O)OCC#N	[CH2-]C(=O)OCNC(=O)OCC#N	54.3
[CH2]C(=O)OCNC(=O)OCC(=O)O	[CH2-]C(=O)OCNC(=O)OCC(=O)O	59.4
CC(=O)OC[N]C(=O)OCC1CC1	CC(=O)OC[N-]C(=O)OCC1CC1	71.8
CC(=O)OC[N]C(=O)OCC#N	CC(=O)OC[N-]C(=O)OCC#N	83.7
CC(=O)OC[N]C(=O)OCC(=O)O	CC(=O)OC[N-]C(=O)OCC(=O)O	84.1
CC(=O)OCNC(=O)OCC([O])=O	CC(=O)OCNC(=O)OCC(=O)[O-]	94.3